# Calculated conformers (isolated molecules, atoms numbered as in the SMILES, hydrogens last, from a machine-learned potential, ±0.4 kJ/mol)

## CC(=O)[C@@H]1[C@@H](NO)CC[C@@]2(Cl)NC[C@](O)(S(C)(=O)=O)[C@H]12

conformer	shape	energy above the lowest (kJ/mol)
1	C1-C2-C4-C5 -84°; C4-C5-N6-O7 177°; C5-N6-O7-H27 124°; C13-C14-O15-H35 -77°; C13-C14-S16-C17 -48°; C2 on C4 axial; N6 on C5 axial; Cl11 on C10 axial; N12 on C10 equatorial; C14 on C20 equatorial; hydrogen bond O15-H···O18 2.16 Å	0.0
2	C1-C2-C4-C5 -85°; C4-C5-N6-O7 70°; C5-N6-O7-H27 -128°; C13-C14-O15-H35 -76°; C13-C14-S16-C17 -49°; C2 on C4 axial; N6 on C5 axial; Cl11 on C10 axial; N12 on C10 equatorial; C14 on C20 equatorial; hydrogen bond O15-H···O18 2.17 Å	0.5
3	C1-C2-C4-C5 -123°; C4-C5-N6-O7 -168°; C5-N6-O7-H27 -125°; C13-C14-O15-H35 -171°; C13-C14-S16-C17 48°; C2 on C4 axial; N6 on C5 axial; Cl11 on C10 axial; N12 on C10 equatorial; C14 on C20 equatorial; hydrogen bond O15-H···O18 2.20 Å	0.6
4	C1-C2-C4-C5 58°; C4-C5-N6-O7 -74°; C5-N6-O7-H27 128°; C13-C14-O15-H35 -60°; C13-C14-S16-C17 166°; C2 on C4 axial; N6 on C5 axial; Cl11 on C10 axial; N12 on C10 equatorial; C14 on C20 equatorial	3.0
5	C1-C2-C4-C5 -10°; C4-C5-N6-O7 41°; C5-N6-O7-H27 128°; C13-C14-O15-H35 162°; C13-C14-S16-C17 122°; hydrogen bond O15-H···O3 1.84 Å	14.0

## CC(=O)[C@@H]1[C@@H](NO)CC[C@]2(Cl)NC[C@](O)(S(C)(=O)=O)[C@@H]12

conformer	shape	energy above the lowest (kJ/mol)
1	C1-C2-C4-C5 30°; C4-C5-N6-O7 -178°; C5-N6-O7-H27 128°; C13-C14-O15-H35 163°; C13-C14-S16-C17 75°; C2 on C4 equatorial; N6 on C5 equatorial; Cl11 on C10 axial; N12 on C10 equatorial; C14 on C20 equatorial; hydrogen bond O15-H···O3 1.84 Å	0.0
2	C1-C2-C4-C5 32°; C4-C5-N6-O7 72°; C5-N6-O7-H27 -123°; C13-C14-O15-H35 163°; C13-C14-S16-C17 73°; C2 on C4 equatorial; N6 on C5 equatorial; Cl11 on C10 axial; N12 on C10 equatorial; C14 on C20 equatorial; hydrogen bond O15-H···O3 1.88 Å	1.5
3	C1-C2-C4-C5 33°; C4-C5-N6-O7 -160°; C5-N6-O7-H27 -126°; C13-C14-O15-H35 164°; C13-C14-S16-C17 72°; C2 on C4 equatorial; N6 on C5 equatorial; Cl11 on C10 axial; N12 on C10 equatorial; C14 on C20 equatorial; hydrogen bond O15-H···O3 1.90 Å	7.5
4	C1-C2-C4-C5 38°; C4-C5-N6-O7 -49°; C5-N6-O7-H27 -129°; C13-C14-O15-H35 164°; C13-C14-S16-C17 72°; C2 on C4 equatorial; N6 on C5 equatorial; Cl11 on C10 axial; N12 on C10 equatorial; C14 on C20 equatorial; hydrogen bond O15-H···O3 1.86 Å	8.8
5	C1-C2-C4-C5 29°; C4-C5-N6-O7 72°; C5-N6-O7-H27 -123°; C13-C14-O15-H35 161°; C13-C14-S16-C17 74°; C2 on C4 equatorial; N6 on C5 equatorial; Cl11 on C10 axial; N12 on C10 equatorial; C14 on C20 equatorial; hydrogen bond O15-H···O3 1.85 Å	9.8

## CC(=O)[C@@H]1[C@@H](Oc2nnon2)[C@H]2N[C@@]2(F)[C@@H]1C=O

conformer	shape	energy above the lowest (kJ/mol)
1	C1-C2-C4-C5 -42°; C4-C5-O6-C7 -174°; C5-O6-C7-N8 177°; C14-C16-C17-O18 -67°	0.0
2	C1-C2-C4-C5 -29°; C4-C5-O6-C7 -170°; C5-O6-C7-N8 0°; C14-C16-C17-O18 -85°	6.1
3	C1-C2-C4-C5 -45°; C4-C5-O6-C7 -171°; C5-O6-C7-N8 -6°; C14-C16-C17-O18 -64°	6.3
4	C1-C2-C4-C5 -169°; C4-C5-O6-C7 -172°; C5-O6-C7-N8 177°; C14-C16-C17-O18 140°	7.0
5	C1-C2-C4-C5 178°; C4-C5-O6-C7 -169°; C5-O6-C7-N8 175°; C14-C16-C17-O18 -109°	8.1

## CC(=O)[C@@H]1[C@@H](Oc2nnon2)[C@H]2N[C@@]2(F)[C@H]1C=O

conformer	shape	energy above the lowest (kJ/mol)
1	C1-C2-C4-C5 -115°; C4-C5-O6-C7 -174°; C5-O6-C7-N8 177°; C14-C16-C17-O18 133°	0.0
2	C1-C2-C4-C5 -137°; C4-C5-O6-C7 -71°; C5-O6-C7-N8 -177°; C14-C16-C17-O18 117°	1.0
3	C1-C2-C4-C5 -113°; C4-C5-O6-C7 -171°; C5-O6-C7-N8 -5°; C14-C16-C17-O18 133°	6.3